# Computed geometry (isolated molecules, Å, at the energy minimum)

40
C13H22N4O
C 0.806 1.266 2.145
H -0.476 -1.050 2.049
C 3.061 2.479 -0.568
H 2.778 2.613 1.529
H -2.127 -0.537 2.309
H -0.366 -2.916 -0.842
H 3.042 1.757 -1.384
H -0.382 -0.289 -1.565
H 3.449 0.249 2.064
C 2.704 1.836 0.765
C 1.027 0.243 -0.045
H 4.703 1.149 1.214
C -1.490 -0.367 0.281
H -4.257 -1.015 -1.056
H -3.591 -2.302 -4.910
C -1.205 -0.282 1.780
H -1.211 1.886 1.728
N -2.048 -2.673 -3.629
C -0.395 0.241 -0.609
C -2.347 -1.965 -1.464
C -0.701 1.078 2.258
H -2.420 0.182 0.092
H 1.712 0.275 -0.890
H 1.084 2.170 2.689
H 4.068 2.894 -0.525
N -1.595 -2.555 -2.377
C -3.622 -1.485 -1.798
N 1.292 1.419 0.783
N -4.091 -1.599 -3.023
H 1.230 -0.694 0.489
H 3.731 -0.034 0.344
H -0.951 1.186 3.315
H -2.508 -2.223 0.629
C -1.765 -1.838 -0.079
H 1.288 0.417 2.660
O -0.595 -2.611 0.046
C 3.700 0.732 1.120
H 2.360 3.279 -0.801
H -0.643 1.279 -0.833
C -3.253 -2.193 -3.890

Structure: CC(C)N1CCC[C@H]([C@H](O)c2cncnn2)CC1